# Electron affinities of radicals (computed, isolated molecules, 298.15 K, ±0.5 kcal/mol)

| radical | anion | electron affinity (kcal/mol) |
| --- | --- | --- |
| CC#CC([O])C=CS(C)=O | CC#CC([O-])C=CS(C)=O | 62.3 |
| [CH2]S(=O)C=CC(O)C#CC | [CH2-]S(=O)C=CC(O)C#CC | 52.4 |
| CC(C)(C)C1CCC(CC[O])CCC1C(F)F | CC(C)(C)C1CCC(CC[O-])CCC1C(F)F | 48.1 |